# Conformers (calculated, isolated molecules, atoms numbered as in the SMILES, hydrogens last, machine-learned potential, ±0.004 eV)

## CC(C)(C)C[C@@H]1CNC[C@@H]1Cl

conformer	shape	relative energy (eV)
1	C1-C2-C5-C6 174°; C2-C5-C6-C7 -166°	0.000
2	C1-C2-C5-C6 65°; C2-C5-C6-C7 14°	0.337
3	C1-C2-C5-C6 -65°; C2-C5-C6-C7 45°	0.358
4	C1-C2-C5-C6 79°; C2-C5-C6-C7 73°	0.366

## CC(C)(C)C[C@@H]1CNC[C@H]1Cl

conformer	shape	relative energy (eV)
1	C1-C2-C5-C6 -178°; C2-C5-C6-C7 -159°	0.000
2	C1-C2-C5-C6 59°; C2-C5-C6-C7 -80°	0.046
3	C1-C2-C5-C6 173°; C2-C5-C6-C7 -166°	0.074
4	C1-C2-C5-C6 79°; C2-C5-C6-C7 77°	0.219

## CC(C)(C)C[C@@H]1Cc2ncnc(CC(N)=O)c21

conformer	shape	relative energy (eV)
1	C1-C2-C5-C6 -66°; C2-C5-C6-C7 -85°; N11-C12-C13-C14 -73°; C12-C13-C14-N15 60°; C13-C14-N15-H35 -173°; hydrogen bond N15-H···N11 2.24 Å	0.000
2	C1-C2-C5-C6 55°; C2-C5-C6-C7 -85°; N11-C12-C13-C14 64°; C12-C13-C14-N15 -54°; C13-C14-N15-H35 175°; hydrogen bond N15-H···N11 2.14 Å	0.018
3	C1-C2-C5-C6 -63°; C2-C5-C6-C7 -84°; N11-C12-C13-C14 121°; C12-C13-C14-N15 -89°; C13-C14-N15-H35 8°	0.065